Torsional profiles, calculated (isolated molecules, the rest relaxed at each angle, atoms numbered as in the SMILES, hydrogens last, from a machine-learned potential, ±0.1 kcal/mol):

CO[C@@H]1CCO1:

| C1-O2-C3-C4 angle (degrees) | torsional energy (kcal/mol) |
| --- | --- |
| -165 | 1.0 |
| -150 | 2.2 |
| -135 | 3.2 |
| -120 | 3.6 |
| -105 | 3.4 |
| -90 | 3.0 |
| -75 | 3.1 |
| -60 | 4.3 |
| -45 | 6.0 |
| -30 | 7.4 |
| -15 | 7.0 |
| 0 | 5.8 |
| 15 | 4.0 |
| 30 | 2.2 |
| 45 | 1.2 |
| 60 | 1.2 |
| 75 | 2.3 |
| 90 | 4.0 |
| 105 | 5.3 |
| 120 | 4.9 |
| 135 | 3.2 |
| 150 | 1.2 |
| 165 | 0.0 |
| 180 | 0.0 |

C#Cc1cc(P(C)C)no1:

| C4-C5-P6-C7 angle (degrees) | torsional energy (kcal/mol) |
| --- | --- |
| -165 | 0.0 |
| -150 | 0.3 |
| -135 | 0.6 |
| -120 | 0.6 |
| -105 | 0.5 |
| -90 | 0.2 |
| -75 | 0.0 |
| -60 | 0.1 |
| -45 | 0.4 |
| -30 | 0.7 |
| -15 | 1.0 |
| 0 | 1.2 |
| 15 | 1.0 |
| 30 | 0.7 |
| 45 | 0.4 |
| 60 | 0.1 |
| 75 | 0.0 |
| 90 | 0.2 |
| 105 | 0.5 |
| 120 | 0.6 |
| 135 | 0.6 |
| 150 | 0.3 |
| 165 | 0.0 |
| 180 | 0.0 |

FCN1C=CCC1:

| F1-C2-N3-C4 angle (degrees) | torsional energy (kcal/mol) |
| --- | --- |
| -165 | 2.9 |
| -150 | 2.6 |
| -135 | 2.6 |
| -120 | 2.8 |
| -105 | 2.8 |
| -90 | 1.1 |
| -75 | 0.0 |
| -60 | 0.0 |
| -45 | 1.3 |
| -30 | 3.7 |
| -15 | 6.3 |
| 0 | 7.8 |
| 15 | 6.3 |
| 30 | 3.7 |
| 45 | 1.3 |
| 60 | 0.0 |
| 75 | 0.0 |
| 90 | 1.1 |
| 105 | 2.8 |
| 120 | 2.8 |
| 135 | 2.6 |
| 150 | 2.6 |
| 165 | 2.9 |
| 180 | 3.8 |

CCc1ccc(C#N)cc1:

| C1-C2-C3-C4 angle (degrees) | torsional energy (kcal/mol) |
| --- | --- |
| -165 | 0.8 |
| -150 | 0.8 |
| -135 | 0.7 |
| -120 | 0.3 |
| -105 | 0.1 |
| -90 | 0.0 |
| -75 | 0.1 |
| -60 | 0.3 |
| -45 | 0.7 |
| -30 | 0.8 |
| -15 | 0.8 |
| 0 | 0.7 |
| 15 | 0.8 |
| 30 | 0.8 |
| 45 | 0.7 |
| 60 | 0.3 |
| 75 | 0.1 |
| 90 | 0.0 |
| 105 | 0.1 |
| 120 | 0.3 |
| 135 | 0.7 |
| 150 | 0.8 |
| 165 | 0.8 |
| 180 | 0.7 |

CC(=O)O[C@@H](C)C#N:

| C1-C2-O4-C5 angle (degrees) | torsional energy (kcal/mol) |
| --- | --- |
| -165 | 0.8 |
| -150 | 2.8 |
| -135 | 6.0 |
| -120 | 9.8 |
| -105 | 12.6 |
| -90 | 13.5 |
| -75 | 13.1 |
| -60 | 11.5 |
| -45 | 9.7 |
| -30 | 8.3 |
| -15 | 7.5 |
| 0 | 7.3 |
| 15 | 7.6 |
| 30 | 8.3 |
| 45 | 9.5 |
| 60 | 10.9 |
| 75 | 12.0 |
| 90 | 11.6 |
| 105 | 9.7 |
| 120 | 7.3 |
| 135 | 4.6 |
| 150 | 2.1 |
| 165 | 0.5 |
| 180 | 0.0 |